Vibrations, calculated (isolated molecules, harmonic)

CS[C@@]1(OC[C@@]23CCC[C@H]2CNCN3)CCC[C@H](C)C1, C16H30N2OS

Vibrational wavenumbers, cm⁻¹: 26, 30, 69, 76, 91, 118, 138, 152, 160, 176, 186, 214, 226, 236, 251, 268, 286, 301, 312, 340, 357, 376, 403, 413, 443, 448, 463, 477, 497, 531, 540, 605, 627, 643, 662, 745, 754, 773, 789, 791, 811, 860, 875, 879, 899, 908, 924, 930, 948, 960, 970, 974, 980, 992, 999, 1006, 1021, 1037, 1046, 1068, 1079, 1087, 1109, 1113, 1119, 1138, 1140, 1151, 1171, 1181, 1183, 1208, 1222, 1236, 1242, 1258, 1264, 1283, 1286, 1288, 1303, 1313, 1316, 1321, 1338, 1344, 1344, 1350, 1365, 1371, 1375, 1385, 1391, 1392, 1405, 1413, 1415, 1427, 1473, 1478, 1482, 1486, 1487, 1491, 1492, 1493, 1497, 1502, 1503, 1506, 1508, 1508, 1513, 1532, 2950, 3002, 3015, 3022, 3024, 3028, 3029, 3033, 3033, 3041, 3045, 3059, 3067, 3067, 3071, 3080, 3081, 3082, 3090, 3091, 3094, 3098, 3107, 3114, 3121, 3130, 3135, 3146, 3493, 3503
Zero-point energy: 284.8 kcal/mol
Entropy at 298.15 K (vibrations below 60 cm^-1 counted as 60): 600.9 J/(mol K)
Rotational constants (GHz): 0.566, 0.196, 0.188

CC(C)[C@@H]1CC(=O)N(C(N)=O)C1, C8H14N2O2

Vibrational wavenumbers, cm⁻¹: 60, 65, 87, 120, 150, 217, 228, 248, 259, 303, 329, 341, 374, 423, 444, 484, 543, 620, 621, 658, 688, 777, 784, 857, 905, 917, 933, 975, 989, 1031, 1062, 1100, 1130, 1151, 1182, 1204, 1214, 1228, 1258, 1276, 1286, 1336, 1348, 1363, 1389, 1404, 1410, 1424, 1426, 1472, 1494, 1501, 1514, 1519, 1534, 1609, 1764, 1790, 3003, 3022, 3029, 3032, 3037, 3042, 3102, 3106, 3115, 3118, 3137, 3141, 3528, 3729
Zero-point energy: 140.0 kcal/mol
Entropy at 298.15 K (vibrations below 60 cm^-1 counted as 60): 457.0 J/(mol K)
Rotational constants (GHz): 1.809, 0.565, 0.440

C#Cc1cc2c(c(N(C)C)c1)CN(C)C[C@@H]2[C@@H](N)S(C)(=O)=O, C16H23N3O2S

Vibrational wavenumbers, cm⁻¹: 16, 32, 54, 65, 77, 107, 122, 125, 141, 155, 161, 193, 199, 220, 222, 250, 264, 276, 290, 301, 307, 318, 326, 348, 355, 367, 396, 404, 416, 437, 456, 484, 502, 522, 536, 544, 585, 602, 617, 643, 655, 661, 737, 742, 769, 778, 810, 829, 848, 891, 893, 898, 930, 964, 972, 978, 1008, 1022, 1037, 1074, 1077, 1092, 1122, 1150, 1157, 1164, 1179, 1181, 1185, 1207, 1216, 1224, 1251, 1256, 1259, 1281, 1298, 1322, 1326, 1340, 1346, 1356, 1366, 1379, 1396, 1411, 1424, 1444, 1449, 1460, 1461, 1465, 1474, 1484, 1492, 1500, 1501, 1506, 1514, 1515, 1520, 1530, 1616, 1642, 1648, 2164, 2893, 2913, 2946, 2964, 2968, 3026, 3038, 3060, 3078, 3079, 3081, 3084, 3128, 3132, 3135, 3150, 3164, 3173, 3175, 3215, 3462, 3486, 3599
Zero-point energy: 236.2 kcal/mol
Entropy at 298.15 K (vibrations below 60 cm^-1 counted as 60): 645.7 J/(mol K)
Rotational constants (GHz): 0.392, 0.179, 0.135

CS[C@@H]1C[C@H]2C[C@@H]([C@@H](C)[C@H]3CCN[C@H](CCO)C3)CCN[C@H]2[C@H]1C, C20H38N2OS

Vibrational wavenumbers, cm⁻¹: 15, 27, 33, 49, 59, 68, 88, 110, 117, 135, 142, 164, 166, 173, 189, 198, 207, 212, 232, 256, 266, 286, 293, 297, 303, 325, 333, 350, 366, 382, 387, 419, 451, 459, 482, 494, 510, 517, 544, 548, 601, 658, 682, 718, 740, 753, 755, 793, 804, 812, 831, 853, 866, 871, 884, 889, 921, 923, 933, 941, 954, 964, 973, 978, 980, 989, 1010, 1018, 1026, 1043, 1045, 1069, 1077, 1088, 1089, 1097, 1100, 1108, 1113, 1129, 1133, 1136, 1154, 1167, 1174, 1178, 1183, 1196, 1204, 1216, 1228, 1243, 1246, 1265, 1265, 1273, 1283, 1295, 1298, 1310, 1315, 1317, 1317, 1326, 1331, 1347, 1354, 1356, 1359, 1361, 1370, 1372, 1378, 1380, 1382, 1385, 1395, 1401, 1411, 1413, 1416, 1421, 1422, 1430, 1454, 1467, 1473, 1474, 1480, 1484, 1486, 1490, 1492, 1496, 1498, 1504, 1507, 1508, 1509, 1513, 1519, 1527, 2898, 2928, 2947, 2948, 3001, 3002, 3004, 3009, 3024, 3028, 3030, 3030, 3033, 3039, 3040, 3040, 3042, 3043, 3044, 3048, 3054, 3067, 3069, 3076, 3077, 3084, 3090, 3094, 3095, 3113, 3116, 3123, 3125, 3129, 3143, 3520, 3545, 3858
Zero-point energy: 356.8 kcal/mol
Entropy at 298.15 K (vibrations below 60 cm^-1 counted as 60): 707.2 J/(mol K)
Rotational constants (GHz): 0.369, 0.091, 0.081

CO/C(CN)=N/CC1CCC1, C8H16N2O

Vibrational wavenumbers, cm⁻¹: 42, 67, 78, 92, 135, 157, 193, 235, 256, 280, 303, 354, 394, 437, 483, 610, 636, 718, 774, 789, 807, 884, 902, 918, 930, 939, 971, 988, 1052, 1073, 1108, 1113, 1133, 1174, 1184, 1186, 1200, 1227, 1236, 1258, 1261, 1268, 1280, 1298, 1317, 1348, 1373, 1395, 1402, 1477, 1484, 1486, 1489, 1491, 1509, 1516, 1525, 1669, 1733, 3005, 3038, 3051, 3054, 3057, 3069, 3070, 3076, 3107, 3116, 3131, 3133, 3143, 3164, 3502, 3586
Zero-point energy: 151.5 kcal/mol
Entropy at 298.15 K (vibrations below 60 cm^-1 counted as 60): 457.5 J/(mol K)
Rotational constants (GHz): 1.789, 0.621, 0.536